Effects of one substituent, computed (isolated molecules, 298.15 K, from a machine-learned potential, ±0.03 eV)

Bond dissociation enthalpy

{"substituent": "methylthio", "molecule": "CSC(O)CC(=O)CCN", "product": "[CH2]C(O)SC + NCC[C]=O", "bond_dissociation_enthalpy_ev": 3.700}
{"substituent": "trifluoromethoxy", "molecule": "NCCC(=O)CC(O)OC(F)(F)F", "product": "NCC[C]=O + [CH2]C(O)OC(F)(F)F", "bond_dissociation_enthalpy_ev": 3.748}
{"substituent": "benzyl", "molecule": "NCCC(=O)CC(O)Cc1ccccc1", "product": "NCC[C]=O + [CH2]C(O)Cc1ccccc1", "bond_dissociation_enthalpy_ev": 3.752}
{"substituent": "H", "molecule": "NCCC(=O)CCO", "product": "NCC[C]=O + [CH2]CO", "bond_dissociation_enthalpy_ev": 3.765}
{"substituent": "cyclobutyl", "molecule": "NCCC(=O)CC(O)C1CCC1", "product": "NCC[C]=O + [CH2]C(O)C1CCC1", "bond_dissociation_enthalpy_ev": 3.795}
{"substituent": "4-cyanophenyl", "molecule": "N#Cc1ccc(C(O)CC(=O)CCN)cc1", "product": "[CH2]C(O)c1ccc(C#N)cc1 + NCC[C]=O", "bond_dissociation_enthalpy_ev": 3.813}

{"substituent": "carboxy", "molecule": "O=C(O)c1cccc2ccc(C3CC3)cc12", "product": "O=C(O)c1cc[c]c2ccc(C3CC3)cc12 + [H]", "bond_dissociation_enthalpy_ev": 4.896}
{"substituent": "H", "molecule": "c1ccc2cc(C3CC3)ccc2c1", "product": "[c]1cccc2cc(C3CC3)ccc12 + [H]", "bond_dissociation_enthalpy_ev": 4.898}
{"substituent": "trifluoromethyl", "molecule": "FC(F)(F)c1cccc2ccc(C3CC3)cc12", "product": "FC(F)(F)c1cc[c]c2ccc(C3CC3)cc12 + [H]", "bond_dissociation_enthalpy_ev": 4.909}
{"substituent": "mercapto", "molecule": "Sc1cccc2ccc(C3CC3)cc12", "product": "Sc1cc[c]c2ccc(C3CC3)cc12 + [H]", "bond_dissociation_enthalpy_ev": 4.910}
{"substituent": "bromo", "molecule": "Brc1cccc2ccc(C3CC3)cc12", "product": "Brc1cc[c]c2ccc(C3CC3)cc12 + [H]", "bond_dissociation_enthalpy_ev": 4.922}
{"substituent": "acetoxy", "molecule": "CC(=O)Oc1cccc2ccc(C3CC3)cc12", "product": "CC(=O)Oc1cc[c]c2ccc(C3CC3)cc12 + [H]", "bond_dissociation_enthalpy_ev": 4.923}
{"substituent": "acetamido", "molecule": "CC(=O)Nc1cccc2ccc(C3CC3)cc12", "product": "CC(=O)Nc1cc[c]c2ccc(C3CC3)cc12 + [H]", "bond_dissociation_enthalpy_ev": 4.924}
{"substituent": "hydroxy", "molecule": "Oc1cccc2ccc(C3CC3)cc12", "product": "Oc1cc[c]c2ccc(C3CC3)cc12 + [H]", "bond_dissociation_enthalpy_ev": 4.928}

Oxime formation with NO

{"substituent": "methylsulfonyl", "molecule": "COC(=O)CC(=O)CS(C)(=O)=O", "product": "COC(=O)CC(CS(C)(=O)=O)=NO + O", "reaction_enthalpy_ev": -0.583}
{"substituent": "chloro", "molecule": "COC(=O)CC(=O)CCl", "product": "COC(=O)CC(CCl)=NO + O", "reaction_enthalpy_ev": -0.539}
{"substituent": "fluoro", "molecule": "COC(=O)CC(=O)CF", "product": "COC(=O)CC(CF)=NO + O", "reaction_enthalpy_ev": -0.528}
{"substituent": "peroxycarboxy", "molecule": "COC(=O)CC(=O)CC(=O)OO", "product": "COC(=O)CC(CC(=O)OO)=NO + O", "reaction_enthalpy_ev": -0.525}
{"substituent": "methoxy", "molecule": "COCC(=O)CC(=O)OC", "product": "COCC(CC(=O)OC)=NO + O", "reaction_enthalpy_ev": -0.509}
{"substituent": "hydroxy", "molecule": "COC(=O)CC(=O)CO", "product": "COC(=O)CC(CO)=NO + O", "reaction_enthalpy_ev": -0.504}
{"substituent": "amino", "molecule": "COC(=O)CC(=O)CN", "product": "COC(=O)CC(CN)=NO + O", "reaction_enthalpy_ev": -0.489}
{"substituent": "methyl", "molecule": "CCC(=O)CC(=O)OC", "product": "CCC(CC(=O)OC)=NO + O", "reaction_enthalpy_ev": -0.470}